Calculated enthalpies of homolysis of O=[N+]([O-])C1CNCO1 (isolated molecules, 298.15 K, from a machine-learned potential, ±0.5 kcal/mol)

bond: radicals formed, enthalpy of homolysis (kcal/mol)
- C-H: O=[N+]([O-])C1CN[CH]O1 + [H], 96.7
- C-H: O=[N+]([O-])C1[CH]NCO1 + [H], 94.9
- N-H: O=[N+]([O-])C1C[N]CO1 + [H], 94.8
- C-H: O=[N+]([O-])[C]1CNCO1 + [H], 94.1
- C-N: O=[N+][O-] + [CH]1CNCO1, 60.8